## Reaction thermochemistry, computed (gas phase, 298.15 K, ±0.6 to 1.2 kcal/mol)

{"reaction": "Nc1ccccc1CCCc1cnsn1 + O[N+](=O)[O-] → Nc1ccccc1CCCc1nsnc1[N+](=O)[O-] + O", "delta_h_kcal_per_mol": -24.9, "delta_g_kcal_per_mol": -22.7}
{"reaction": "Nc1ccccc1CCCc1cnsn1 + C → CCCc1ccccc1N + Cc1cnsn1", "delta_h_kcal_per_mol": 4.9, "delta_g_kcal_per_mol": 0.7}
{"reaction": "Nc1ccccc1CCCc1cnsn1 + ClCl → Nc1cc(Cl)ccc1CCCc1cnsn1 + Cl", "delta_h_kcal_per_mol": -30.4, "delta_g_kcal_per_mol": -30.0}
{"reaction": "Nc1ccccc1CCCc1cnsn1 + ClCl → Nc1ccccc1CCCc1nsnc1Cl + Cl", "delta_h_kcal_per_mol": -28.7, "delta_g_kcal_per_mol": -28.0}
{"reaction": "Nc1ccccc1CCCc1cnsn1 + C → CCc1ccccc1N + CCc1cnsn1", "delta_h_kcal_per_mol": 5.3, "delta_g_kcal_per_mol": 1.7}
{"reaction": "Nc1ccccc1CCCc1cnsn1 + ClCl → Nc1ccccc1C(Cl)CCc1cnsn1 + Cl", "delta_h_kcal_per_mol": -30.6, "delta_g_kcal_per_mol": -29.9}
{"reaction": "Nc1ccccc1CCCc1cnsn1 + ClCl → Nc1ccccc1CCC(Cl)c1cnsn1 + Cl", "delta_h_kcal_per_mol": -28.7, "delta_g_kcal_per_mol": -28.3}
{"reaction": "Nc1ccccc1CCCc1cnsn1 + O[N+](=O)[O-] → Nc1cccc([N+](=O)[O-])c1CCCc1cnsn1 + O", "delta_h_kcal_per_mol": -30.3, "delta_g_kcal_per_mol": -28.6}
{"reaction": "Nc1ccccc1NC(=O)C1(C(F)(F)F)CCSC1 + O[N+](=O)[O-] → Nc1c(NC(=O)C2(C(F)(F)F)CCSC2)cccc1[N+](=O)[O-] + O", "delta_h_kcal_per_mol": -31.6, "delta_g_kcal_per_mol": -29.9}
{"reaction": "Nc1ccccc1NC(=O)C1(C(F)(F)F)CCSC1 + ClCl → Nc1ccccc1NC(=O)C1(C(F)(F)F)CSC(Cl)C1 + Cl", "delta_h_kcal_per_mol": -27.6, "delta_g_kcal_per_mol": -26.7}
{"reaction": "Nc1ccccc1NC(=O)C1(C(F)(F)F)CCSC1 + C → CC1(C(F)(F)F)CCSC1 + Nc1ccccc1NC=O", "delta_h_kcal_per_mol": 4.1, "delta_g_kcal_per_mol": 1.3}
{"reaction": "Nc1ccccc1NC(=O)C1(C(F)(F)F)CCSC1 + ClCl → Nc1ccccc1NC(=O)C1(C(F)(F)F)CCSC1Cl + Cl", "delta_h_kcal_per_mol": -25.8, "delta_g_kcal_per_mol": -24.7}
{"reaction": "Nc1ccccc1NC(=O)C1(C(F)(F)F)CCSC1 + ClCl → Nc1ccc(Cl)cc1NC(=O)C1(C(F)(F)F)CCSC1 + Cl", "delta_h_kcal_per_mol": -28.7, "delta_g_kcal_per_mol": -27.9}
{"reaction": "Nc1ccccc1NC(=O)C1(C(F)(F)F)CCSC1 + ClCl → Nc1cccc(Cl)c1NC(=O)C1(C(F)(F)F)CCSC1 + Cl", "delta_h_kcal_per_mol": -29.9, "delta_g_kcal_per_mol": -29.0}
{"reaction": "Nc1ccccc1NC(=O)C1(C(F)(F)F)CCSC1 + O → Nc1ccccc1N + O=C(O)C1(C(F)(F)F)CCSC1", "delta_h_kcal_per_mol": 4.1, "delta_g_kcal_per_mol": 2.0}
{"reaction": "Nc1ccccc1NC(=O)C1(C(F)(F)F)CCSC1 + C → CC1(C(=O)Nc2ccccc2N)CCSC1 + FC(F)F", "delta_h_kcal_per_mol": 5.5, "delta_g_kcal_per_mol": 3.2}
{"reaction": "Nc1ccccc1S(=O)(=O)c1ccc2nnncc2c1 + O[N+](=O)[O-] → Nc1ccccc1S(=O)(=O)c1ccc2nnnc([N+](=O)[O-])c2c1 + O", "delta_h_kcal_per_mol": -22.2, "delta_g_kcal_per_mol": -20.7}
{"reaction": "Nc1ccccc1S(=O)(=O)c1ccc2nnncc2c1 + ClCl → Nc1ccccc1S(=O)(=O)c1cc2cnnnc2cc1Cl + Cl", "delta_h_kcal_per_mol": -24.4, "delta_g_kcal_per_mol": -23.5}
{"reaction": "Nc1ccccc1S(=O)(=O)c1ccc2nnncc2c1 + O[N+](=O)[O-] → Nc1cccc([N+](=O)[O-])c1S(=O)(=O)c1ccc2nnncc2c1 + O", "delta_h_kcal_per_mol": -21.2, "delta_g_kcal_per_mol": -19.4}
{"reaction": "Nc1ccccc1S(=O)(=O)c1ccc2nnncc2c1 + ClCl → Nc1cccc(Cl)c1S(=O)(=O)c1ccc2nnncc2c1 + Cl", "delta_h_kcal_per_mol": -23.0, "delta_g_kcal_per_mol": -22.3}
{"reaction": "Nc1cccn1C=O + ClCl → Nc1c(Cl)ccn1C=O + Cl", "delta_h_kcal_per_mol": -28.1, "delta_g_kcal_per_mol": -27.7}
{"reaction": "Nc1cccn1C=O + O[N+](=O)[O-] → Nc1c([N+](=O)[O-])ccn1C=O + O", "delta_h_kcal_per_mol": -35.8, "delta_g_kcal_per_mol": -34.4}
{"reaction": "Nc1cccn1C=O + O[N+](=O)[O-] → Nc1cc([N+](=O)[O-])cn1C=O + O", "delta_h_kcal_per_mol": -29.0, "delta_g_kcal_per_mol": -27.8}
{"reaction": "Nc1cccn1C=O + O → Nc1cccn1C(O)O", "delta_h_kcal_per_mol": 0.4, "delta_g_kcal_per_mol": 11.8}
{"reaction": "Nc1cccn1C=O + OO → Nc1cccn1C(=O)O + O", "delta_h_kcal_per_mol": -82.7, "delta_g_kcal_per_mol": -81.1}
{"reaction": "Nc1cccn1C=O + CO → COC(O)n1cccc1N", "delta_h_kcal_per_mol": -4.3, "delta_g_kcal_per_mol": 8.3}
{"reaction": "Nc1cccn1C=O + CN → CN=Cn1cccc1N + O", "delta_h_kcal_per_mol": 0.2, "delta_g_kcal_per_mol": 1.4}
{"reaction": "Nc1cccn1C=O + ClCl → Nc1cc(Cl)cn1C=O + Cl", "delta_h_kcal_per_mol": -27.2, "delta_g_kcal_per_mol": -26.8}
{"reaction": "Nc1cccnc1NC(=O)Nc1cccc2cccnc12 + O[N+](=O)[O-] → Nc1c([N+](=O)[O-])ccnc1NC(=O)Nc1cccc2cccnc12 + O", "delta_h_kcal_per_mol": -29.0, "delta_g_kcal_per_mol": -26.8}
{"reaction": "Nc1cccnc1NC(=O)Nc1cccc2cccnc12 + ClCl → Nc1cccnc1NC(=O)Nc1cc(Cl)cc2cccnc12 + Cl", "delta_h_kcal_per_mol": -29.5, "delta_g_kcal_per_mol": -28.9}
{"reaction": "Nc1cccnc1NC(=O)Nc1cccc2cccnc12 + O → Nc1cccc2cccnc12 + Nc1cccnc1NC(=O)O", "delta_h_kcal_per_mol": 2.9, "delta_g_kcal_per_mol": 0.8}
{"reaction": "Nc1cccnc1NC(=O)Nc1cccc2cccnc12 + O → Nc1cccnc1N + O=C(O)Nc1cccc2cccnc12", "delta_h_kcal_per_mol": 0.9, "delta_g_kcal_per_mol": -1.4}
{"reaction": "Nc1cccnc1NC(=O)Nc1cccc2cccnc12 + ClCl → Nc1c(Cl)ccnc1NC(=O)Nc1cccc2cccnc12 + Cl", "delta_h_kcal_per_mol": -30.1, "delta_g_kcal_per_mol": -29.3}
{"reaction": "Nc1cccnc1NC(=O)Nc1cccc2cccnc12 + O[N+](=O)[O-] → Nc1cc([N+](=O)[O-])cnc1NC(=O)Nc1cccc2cccnc12 + O", "delta_h_kcal_per_mol": -29.6, "delta_g_kcal_per_mol": -27.9}
{"reaction": "Nc1ccnc(NO)n1 + ClCl → Nc1nc(NO)ncc1Cl + Cl", "delta_h_kcal_per_mol": -28.2, "delta_g_kcal_per_mol": -28.0}
{"reaction": "Nc1ccnc(NO)n1 + O[N+](=O)[O-] → Nc1cc([N+](=O)[O-])nc(NO)n1 + O", "delta_h_kcal_per_mol": -27.6, "delta_g_kcal_per_mol": -26.6}
{"reaction": "Nc1ccnc(NO)n1 + ClCl → Nc1cc(Cl)nc(NO)n1 + Cl", "delta_h_kcal_per_mol": -30.7, "delta_g_kcal_per_mol": -30.3}
{"reaction": "Nc1ccnc(NO)n1 + O[N+](=O)[O-] → Nc1nc(NO)ncc1[N+](=O)[O-] + O", "delta_h_kcal_per_mol": -31.3, "delta_g_kcal_per_mol": -29.8}
{"reaction": "Nc1ccnc2cc(B(O)O)ncc12 + ClCl → Nc1ccnc2c(Cl)c(B(O)O)ncc12 + Cl", "delta_h_kcal_per_mol": -21.4, "delta_g_kcal_per_mol": -20.7}
{"reaction": "Nc1ccnc2cc(B(O)O)ncc12 + ClCl → Nc1c(Cl)cnc2cc(B(O)O)ncc12 + Cl", "delta_h_kcal_per_mol": -22.0, "delta_g_kcal_per_mol": -21.6}
{"reaction": "Nc1ccnc2cc(B(O)O)ncc12 + O[N+](=O)[O-] → Nc1ccnc2c([N+](=O)[O-])c(B(O)O)ncc12 + O", "delta_h_kcal_per_mol": -21.1, "delta_g_kcal_per_mol": -19.5}
{"reaction": "Nc1ccnc2cc(B(O)O)ncc12 + O[N+](=O)[O-] → Nc1cc([N+](=O)[O-])nc2cc(B(O)O)ncc12 + O", "delta_h_kcal_per_mol": -28.6, "delta_g_kcal_per_mol": -27.3}
{"reaction": "Nc1ccnn1B(O)O + ClCl → Nc1c(Cl)cnn1B(O)O + Cl", "delta_h_kcal_per_mol": -27.1, "delta_g_kcal_per_mol": -26.8}
{"reaction": "Nc1ccnn1B(O)O + ClCl → Nc1cc(Cl)nn1B(O)O + Cl", "delta_h_kcal_per_mol": -28.6, "delta_g_kcal_per_mol": -28.1}
{"reaction": "Nc1ccnn1B(O)O + O[N+](=O)[O-] → Nc1c([N+](=O)[O-])cnn1B(O)O + O", "delta_h_kcal_per_mol": -34.2, "delta_g_kcal_per_mol": -33.2}
{"reaction": "Nc1ccnn1B(O)O + O[N+](=O)[O-] → Nc1cc([N+](=O)[O-])nn1B(O)O + O", "delta_h_kcal_per_mol": -27.0, "delta_g_kcal_per_mol": -25.7}